A distorted molecule, calculated positions (Å) and forces (eV/Å, ±0.009). Atoms in the order of the SMILES, hydrogens last

N#CC/C=N\C(=O)CC(=O)O

Energy above the relaxed shape: 3.06 eV

atom	x (Å)	y (Å)	z (Å)	Fx (eV/Å)	Fy (eV/Å)	Fz (eV/Å)
N1	-3.30	2.52	-0.92	4.07	-7.97	0.14
C2	-2.67	1.41	-0.90	-5.31	10.25	-0.10
C3	-1.69	0.43	-0.86	2.11	-1.72	-6.49
C4	-1.67	-0.40	0.25	0.00	-2.98	4.88
N5	-0.78	-1.22	0.70	-1.68	1.33	-0.78
C6	0.34	-1.38	-0.10	-1.49	-0.74	-1.69
O7	0.25	-1.85	-1.24	0.74	0.66	1.44
C8	1.56	-1.02	0.60	5.84	1.37	-1.35
C9	1.93	0.52	0.60	-3.17	-1.35	1.51
O10	1.09	1.18	0.00	3.10	0.71	1.05
O11	2.96	0.96	1.56	-3.70	-7.98	-0.90
H12	-1.92	-0.33	-1.76	0.08	1.26	1.57
H13	-0.69	0.72	-1.26	-0.68	0.37	0.70
H14	-2.59	-0.32	0.83	0.16	-0.31	0.31
H15	2.45	-1.43	0.05	-0.90	0.09	0.01
H16	1.77	-1.43	1.53	-0.58	-0.55	1.80
H17	3.08	1.76	1.26	1.43	7.54	-2.09